**Geometry, computed (isolated molecules, Å, at the energy minimum)**

**C1CCN[C@@H]2CC[C@@H](CC[C@@H]3CCCN3)[C@H]2CC1, C16H30N2**

48
C1CCN[C@@H]2CC[C@@H](CC[C@@H]3CCCN3)[C@H]2CC1 C16H30N2
H -0.2193 -0.7082 5.0129
H 1.3767 0.4362 1.2887
H -0.0001 -1.7183 -0.4385
H -0.7377 1.4587 5.6804
H -1.4788 3.5354 0.0689
H 0.1882 1.9833 -0.9365
H 0.2406 -1.3882 -4.9241
H 1.5858 -0.2858 3.6833
C 2.1945 -1.6134 -3.0552
C -0.8522 1.6467 -0.8778
C -0.7802 0.4260 1.2361
H -2.2521 0.8228 5.0698
C 0.5499 -0.0307 1.8316
H 3.1692 -1.4964 -5.0030
C -1.2524 1.1405 4.7689
C 0.7018 -2.0036 -3.0517
H -1.2835 1.7238 -1.8750
C -0.2176 -0.9716 -2.4315
H 0.5879 -2.9497 -2.5114
H 2.2839 -0.5256 -3.0944
C 0.0614 -0.7528 -0.9491
C -0.9096 0.2273 -0.3055
C -1.0668 1.9257 1.4892
H 1.0866 -0.3968 -0.8200
H 1.5489 -2.9096 -6.0697
H -1.2538 -1.2910 -2.5671
H -1.5845 -0.1308 1.7155
H 0.9770 1.3233 3.4569
H -1.9208 -0.1477 -0.4956
C 0.7190 0.2716 3.3261
H -2.0137 3.0910 4.4475
C -0.5133 -0.0686 4.1799
H 0.6520 -1.1081 1.6803
H -2.5321 3.0025 2.3563
H -0.4049 2.8718 3.7922
H 2.7082 -1.9486 -2.1551
C -1.6073 2.4568 0.1644
C 2.7639 -2.2573 -4.3370
N -1.9986 2.1762 2.5885
H -2.6761 2.2327 0.1024
H -0.0985 -0.0288 -2.9760
C -1.3852 2.3881 3.8985
H 1.5020 -3.9924 -4.6825
H 3.5648 -2.9647 -4.1274
N 0.3539 -2.2790 -4.4487
H -0.1083 2.4318 1.6861
H -1.2123 -0.6609 3.5908
C 1.5435 -2.9440 -4.9823

Rotational constants (GHz): 1.026, 0.155, 0.143

**C1CCN[C@@H]2CC[C@H](CC[C@@H]3CCCN3)[C@@H]2CC1, C16H30N2**

48
C1CCN[C@@H]2CC[C@H](CC[C@@H]3CCCN3)[C@@H]2CC1 C16H30N2
C 1.6013 3.3125 -1.2934
C 2.4568 2.1592 -0.7472
H 0.8080 3.5827 -0.5992
H 4.5061 1.9523 -0.7918
H -0.0830 1.1554 -0.9535
C -0.9873 -2.5155 0.4740
H 4.0342 4.1510 0.0569
C 3.9286 3.9220 -1.0132
H -2.7224 -0.2344 2.6621
C -2.1230 -0.2684 -0.1252
H -1.3411 -1.9581 3.7632
H -1.8295 -3.2103 0.5353
H 0.2014 -1.0056 -2.1501
H -3.6346 -1.4747 3.4946
H 2.6773 4.6874 -2.5933
H -2.1046 -3.2124 2.7853
H 2.7545 0.0443 -0.8571
H 2.4392 2.2059 0.3545
H -1.7318 -1.9104 -1.4264
H -1.6660 0.1967 0.7491
C -1.2390 -1.4189 -0.5798
H 1.8955 -2.3780 -1.2504
C 2.0091 0.7766 -1.1797
H 1.6865 -1.6789 0.3465
H -2.1314 0.4913 -0.9105
H 0.6613 0.4493 0.4705
N -0.7181 -1.9431 1.7980
H 1.9916 0.7482 -2.2731
N 3.7873 2.4906 -1.2577
C -3.0126 -1.2864 2.6167
C 1.1482 -2.0724 -0.5196
H -4.0522 -1.0209 -0.7160
H -4.0912 0.3303 0.3914
C -3.5783 -0.6121 0.1809
H 2.3083 5.3865 -1.0212
H 1.1322 3.0091 -2.2297
C -3.8454 -1.5585 1.3563
H -0.0549 -3.8131 -0.9518
H 0.1343 -2.3482 2.1605
C 0.6395 0.4070 -0.6229
C 0.1899 -0.9860 -1.0565
H 0.7052 -3.8984 0.6356
C 2.5976 4.4695 -1.5303
H -4.9042 -1.4701 1.6059
H -3.7056 -2.5970 1.0523
C 0.2436 -3.2209 -0.0847
H 4.7924 4.3262 -1.5375
C -1.7736 -2.1615 2.7823

Rotational constants (GHz): 0.779, 0.180, 0.166

**O=C(Oc1ccccc1)[C@@]12CCCC[C@@H]1NCC2, C15H19NO2**

37
O=C(Oc1ccccc1)[C@@]12CCCC[C@@H]1NCC2 C15H19NO2
H 2.9011 2.7791 0.5694
H -0.1159 2.8689 0.0993
C 2.9816 -0.7960 -1.2520
H 0.9932 -1.6147 -1.6280
H 0.6668 1.2399 1.9733
C -4.2704 -2.0882 -0.2804
N 3.1246 -0.0262 -0.0073
C 1.7693 0.1616 0.5034
H -5.5390 -2.8231 1.2879
O -0.7496 -1.0929 0.0804
O -1.4730 0.8609 -0.7894
H 3.6905 -0.4360 -1.9952
C 0.9150 2.8809 -0.2595
C -3.0108 -1.6103 -0.6214
C -2.3157 -1.8528 1.6834
H 3.5187 0.8796 -0.2236
C -0.5677 0.1210 -0.5168
H 3.2129 -1.8427 -1.0587
H 1.7128 3.4271 1.6734
C 1.5078 -0.6605 -1.7239
C 0.9002 0.3801 -0.7665
H 1.4597 -0.7789 0.9630
H 2.3825 1.0981 2.3244
C 1.8674 2.6636 0.9107
C -3.5784 -2.3352 2.0113
H 0.3964 1.9472 -2.1427
H -5.0288 -2.1766 -1.0450
H -3.7933 -2.6189 3.0316
C -2.0493 -1.4959 0.3718
H 1.0843 3.8601 -0.7091
H 2.1003 1.8635 -1.7355
C 1.0915 1.7966 -1.3169
H 1.4260 -0.3331 -2.7600
H -2.7797 -1.3210 -1.6348
C -4.5575 -2.4510 1.0319
H -1.5375 -1.7558 2.4267
C 1.6637 1.2815 1.5249

Rotational constants (GHz): 0.894, 0.244, 0.237